# Vibrations (calculated, gas phase, harmonic)

## N#C/C=C/[C@@H](O)c1ccco1, C8H7NO2

Vibrational wavenumbers, cm⁻¹: 40, 54, 109, 139, 160, 233, 264, 280, 339, 414, 472, 527, 609, 663, 688, 753, 765, 834, 866, 888, 899, 940, 967, 991, 1024, 1037, 1101, 1138, 1170, 1213, 1235, 1258, 1296, 1322, 1356, 1407, 1442, 1543, 1639, 1700, 2279, 2996, 3190, 3219, 3261, 3272, 3295, 3839
Zero-point energy: 3.665 eV
Entropy at 298.15 K (vibrations below 60 cm^-1 counted as 60): 420.7 J/(mol K)
Rotational constants (GHz): 2.732, 0.555, 0.482

## N#C/C=C\[C@@H](O)c1ccco1, C8H7NO2

Vibrational wavenumbers, cm⁻¹: 17, 46, 106, 118, 180, 220, 266, 329, 369, 401, 477, 559, 607, 658, 696, 748, 754, 812, 832, 886, 898, 915, 945, 986, 1031, 1056, 1089, 1103, 1180, 1213, 1227, 1265, 1290, 1329, 1413, 1418, 1424, 1549, 1648, 1672, 2275, 3098, 3182, 3212, 3262, 3272, 3296, 3822
Zero-point energy: 3.667 eV
Entropy at 298.15 K (vibrations below 60 cm^-1 counted as 60): 419.4 J/(mol K)
Rotational constants (GHz): 1.915, 0.732, 0.627

## N#CC[C@@H](O)/C=C/C(F)(F)F, C6H6F3NO

Vibrational wavenumbers, cm⁻¹: 35, 63, 72, 114, 150, 166, 249, 307, 348, 374, 397, 404, 456, 528, 575, 583, 614, 726, 844, 873, 887, 950, 988, 1007, 1056, 1141, 1181, 1184, 1242, 1244, 1290, 1303, 1331, 1355, 1383, 1445, 1468, 1746, 2296, 3010, 3070, 3126, 3186, 3224, 3818
Zero-point energy: 3.212 eV
Entropy at 298.15 K (vibrations below 60 cm^-1 counted as 60): 438.7 J/(mol K)
Rotational constants (GHz): 3.201, 0.409, 0.395

## N#CC[C@@H](O)/C=C\CF, C6H8FNO

Vibrational wavenumbers, cm⁻¹: 48, 72, 86, 146, 196, 213, 297, 348, 371, 374, 424, 497, 563, 634, 753, 875, 952, 985, 1009, 1016, 1046, 1059, 1106, 1133, 1206, 1259, 1270, 1282, 1327, 1349, 1401, 1412, 1453, 1480, 1511, 1717, 2301, 3040, 3070, 3074, 3123, 3128, 3153, 3178, 3841
Zero-point energy: 3.643 eV
Entropy at 298.15 K (vibrations below 60 cm^-1 counted as 60): 409.6 J/(mol K)
Rotational constants (GHz): 1.939, 1.113, 0.785

## N#CC[C@@H](O)/C=C/Cc1ccccc1, C12H13NO

Vibrational wavenumbers, cm⁻¹: 29, 31, 46, 75, 104, 166, 182, 197, 262, 283, 312, 360, 374, 411, 424, 446, 490, 530, 548, 610, 628, 711, 750, 797, 837, 864, 900, 922, 948, 952, 992, 997, 1010, 1018, 1031, 1049, 1065, 1103, 1114, 1132, 1172, 1189, 1202, 1221, 1237, 1268, 1284, 1315, 1320, 1333, 1342, 1369, 1394, 1425, 1478, 1479, 1488, 1533, 1632, 1653, 1722, 2300, 3022, 3029, 3071, 3071, 3124, 3135, 3140, 3168, 3180, 3187, 3197, 3207, 3836
Zero-point energy: 6.040 eV
Entropy at 298.15 K (vibrations below 60 cm^-1 counted as 60): 486.7 J/(mol K)
Rotational constants (GHz): 1.348, 0.342, 0.279